## Computed proton affinities of NCCC(=O)Br (gas phase, 298.15 K, from a machine-learned potential, ±0.4 kcal/mol)

{"ion_formed": "[NH3+]CCC(=O)Br", "atom": "N", "proton_affinity_kcal_per_mol": 214.9}